Geometry (computed, isolated molecules, Å, at the energy minimum)

**O=C(C[C@@H]1CO1)SC[N+](=O)[O-], C5H7NO4S**

18
C5H7NO4S
C -1.8483 -1.0953 0.7955
S 1.1169 0.3434 -1.3776
O -2.8232 -0.7445 -0.1855
O 3.7844 2.9285 -0.4306
C -0.4433 -1.2119 0.2788
C 1.7909 1.9525 -1.0597
C 0.1917 0.1522 0.1394
H 1.1067 2.5091 -0.4219
H -0.4331 -1.7398 -0.6747
O 3.3599 0.9631 0.3880
H -1.9600 -0.5730 1.7374
N 3.1001 1.9263 -0.3045
H 1.9848 2.4801 -1.9858
H -3.7197 -2.2322 1.0410
C -2.8733 -2.0527 0.3923
O 0.0987 1.0215 0.9638
H 0.1753 -1.7696 0.9862
H -2.6084 -2.8577 -0.2820

Rotational constants (GHz): 3.082, 0.408, 0.398

**O=C(CCCO)SCB(O)O, C5H11BO4S**

22
C5H11BO4S
C -0.2202 0.1897 -2.5170
H -0.1421 -2.8997 -1.6659
C -0.1763 0.3597 0.0017
H -1.4802 -1.5097 -2.8706
O 2.1853 0.7158 3.3486
C 0.1344 -0.5017 2.5389
H -0.6003 0.7234 -3.3886
B 0.9202 0.8331 2.8684
S -1.1742 -0.2837 1.3188
H -1.0169 1.7729 -1.2873
H -0.5340 2.0332 2.4239
H -0.3702 -0.8686 3.4352
H 0.8432 0.4123 -2.4275
C -0.9379 0.6840 -1.2633
O 0.0953 -1.9741 -1.6043
O 0.3471 2.0684 2.8034
C -0.4146 -1.2927 -2.7416
H 0.1096 -1.6052 -3.6484
H 2.5688 1.5725 3.5467
O 1.0035 0.5701 0.1406
H 0.8099 -1.2812 2.1930
H -1.9505 0.2812 -1.2048

Rotational constants (GHz): 1.839, 0.491, 0.486